Proton affinities, computed (gas phase, 298.15 K, from a machine-learned potential, ±3 kJ/mol)

CC(=O)OC1CCCCC1N(C)C:

ion formed	atom	proton affinity (kJ/mol)
CC(=O)OC1CCCCC1[NH+](C)C	N	996.3

COc1nc(P(C)C)nc(C(=O)c2cocn2)c1C:

ion formed	atom	proton affinity (kJ/mol)
COc1nc(P(C)C)[nH+]c(C(=O)c2cocn2)c1C	N	988.7
COc1nc([PH+](C)C)nc(C(=O)c2cocn2)c1C	P	966.4
COc1nc(P(C)C)nc(C(=O)c2coc[nH+]2)c1C	N	938.7
COc1[nH+]c(P(C)C)nc(C(=O)c2cocn2)c1C	N	924.0
COc1nc(P(C)C)nc(C(=[OH+])c2cocn2)c1C	O	898.2
C[OH+]c1nc(P(C)C)nc(C(=O)c2cocn2)c1C	O	764.2